Enthalpies of isomers (computed, gas phase, 298.15 K)

C4H8O2S (±0.17 kcal/mol):

isomer                 ΔH relative to the lowest isomer listed (kcal/mol)
C[S@@](=O)C[C@@H]1CO1  0.0
C[S@@](=O)C[C@H]1CO1   0.5

C8H13NO4S (±0.6 kcal/mol):

isomer                                    ΔH relative to the lowest isomer listed (kcal/mol)
CS(=O)(=O)[C@@H]1CCC(=O)[C@@H](C(N)=O)C1  0.0
CS(=O)(=O)[C@@H]1C[C@@H](C(N)=O)CCC1=O    2.0
CC(=O)N[C@@H]1CC[C@@H](S(C)(=O)=O)C1=O    7.8
CC(=O)NC/C=C/C(=O)CS(C)(=O)=O             23.8
C=C[C@@H](OC(=O)CNC(C)=O)[S@](C)=O        32.4
O=CCO[C@@H]1CCSC[C@H]1NOC=O               65.4

C4H5N3O4S (±0.5 kcal/mol):

isomer                              ΔH relative to the lowest isomer listed (kcal/mol)
Nc1cc(C(=O)S(N)(=O)=O)no1           0.0
CS(=O)(=O)c1c[nH]c([N+](=O)[O-])n1  33.7

C8H9N5O3S3 (±0.8 kcal/mol):

isomer                              ΔH relative to the lowest isomer listed (kcal/mol)
NN(C(=O)CS(=O)(=O)Nc1ncsn1)c1cccs1  0.0
CSc1nc(CSc2nonc2NOC(C)=O)ns1        56.5

C9H20BN3O4 (±0.3 kcal/mol):

isomer                                               ΔH relative to the lowest isomer listed (kcal/mol)
CN(C)[C@@H]1CCCN[C@@H]([N+](=O)[O-])[C@@H](B(O)O)C1  0.0
CN(C)[C@@H]1CCCN[C@@H]([N+](=O)[O-])[C@H](B(O)O)C1   0.4
CN(C)[C@@H]1CCCN[C@H]([N+](=O)[O-])[C@@H](B(O)O)C1   1.0
CN(C)[C@@H]1CCCN[C@H]([N+](=O)[O-])[C@H](B(O)O)C1    1.3

C12H9F3O3 (±0.3 kcal/mol):

isomer                             ΔH relative to the lowest isomer listed (kcal/mol)
O=CCOC(=O)/C=C/c1ccc(C(F)(F)F)cc1  0.0
O=CCOC(=O)/C=C\c1ccc(C(F)(F)F)cc1  3.8

C5H6N2O3 (±0.5 kcal/mol):

isomer             ΔH relative to the lowest isomer listed (kcal/mol)
CC(=O)Nc1coc(O)n1  0.0
NC(=O)c1coc(CO)n1  2.9
COc1nc(C(N)=O)co1  6.6
NC(=O)c1nc(CO)co1  6.8
COC(=O)c1nc(N)co1  15.1
CC(=O)Nc1cc(O)on1  26.4
NC(=O)c1cc(CO)on1  28.9
NCc1cc(C(=O)O)no1  29.5
NC(=O)c1cc(CO)no1  29.8
NCc1cc(C(=O)O)on1  30.4
CC(=O)Oc1cc(N)no1  31.8
CC(=O)Oc1cc(N)on1  32.1

C11H20FOP (±0.2 kcal/mol):

isomer                                      ΔH relative to the lowest isomer listed (kcal/mol)
CP(C)[C@@H]1C[C@@H]2CCC[C@H](F)C[C@@H]2O1   0.0
CP(C)[C@@H]1C[C@@H]2CCC[C@@H](F)C[C@@H]2O1  0.3
CP(C)[C@@H]1C[C@@H]2CCC[C@H](F)C[C@H]2O1    0.6
CP(C)[C@@H]1C[C@@H]2CCC[C@@H](F)C[C@H]2O1   0.8